# Conformers of N#CC[C@H]1O[C@H]1OC(F)(F)F (calculated, gas phase, atoms numbered as in the SMILES, hydrogens last, ±0.004 eV)

conformer,shape,relative energy (eV)
1,C2-C3-C4-O5 -166°; O5-C6-O7-C8 -94°; C6-O7-C8-F9 176°,0.000
2,C2-C3-C4-O5 84°; O5-C6-O7-C8 -94°; C6-O7-C8-F9 177°,0.020
3,C2-C3-C4-O5 81°; O5-C6-O7-C8 170°; C6-O7-C8-F9 -59°,0.056